## Isomers (calculated, gas phase, 298.15 K)

### C10H17NO2 (±2 kJ/mol)

isomer: enthalpy above the lowest of these (kJ/mol)
- C=CCC/C(=N\CCC(C)=O)OC: 179.8
- CC(=O)O[C@H]1CCC[C@H](C2CC2)N1: 88.0
- COC(=O)C1CCN(C2CC2)CC1: 146.2
- CC(=O)CNC(=O)[C@H](C)CC1CC1: 94.4
- COC(=O)[C@H]1CCC[C@@H](C2CC2)N1: 127.0
- CC(C)(C)CC[C@H](C#N)CC(=O)O: 0.0
- CCC[C@H](C(=O)NCC=O)C1CC1: 129.6
- O=C(NCO)[C@H](CC1CC1)C1CC1: 189.8

### C11H21NS (±1 kJ/mol)

- N[C@H]1CCCC[C@@]2(S)CCCC[C@@H]12: 0.0
- N[C@H]1CCCC[C@]2(S)CCCC[C@@H]12: 10.6
- N[C@H]1CCCC[C@@]2(S)CCCC[C@H]12: 2.5
- N[C@H]1CCCC[C@]2(S)CCCC[C@H]12: 16.1

### C9H12F2O (±0.9 kJ/mol)

- C=C[C@H](O/C=C/C(=C)C)C(F)F: 0.0
- C=C[C@H](O/C=C\C(=C)C)C(F)F: 3.7